## Deprotonation enthalpies (calculated, isolated molecules, 298.15 K, from a machine-learned potential, ±0.6 kcal/mol)

### COCCC(C)C#N

ion formed: atom | deprotonation enthalpy (kcal/mol)
COCC[C-](C)C#N: C | 375.7

### CSC1CCC([Si](C)(C)C)NC1

CSC1CCC([Si](C)(C)C)[N-]C1: N | 378.6

### CC12CCCCCC1CCCC2(CO)NO

CC12CCCCCC1CCCC2(C[O-])NO: O | 358.0
CC12CCCCCC1CCCC2(CO)[N-]O: N | 369.8

### C#Cc1cc2cccc(C(=O)OC)c2[nH]1

C#Cc1cc2cccc(C(=O)OC)c2[n-]1: N | 346.1
[C-]#Cc1cc2cccc(C(=O)OC)c2[nH]1: C | 363.6